**Bond lengths and angles (computed, gas phase, atoms numbered as in the SMILES, hydrogens last)**

C=CCCC(=O)O[C@H](C=C)C(N)=O:

| bond | length (Å) |
| --- | --- |
| C1=C2 | 1.333 |
| C2-C3 | 1.497 |
| C3-C4 | 1.529 |
| C4-C5 | 1.507 |
| C5=O6 | 1.201 |
| C5-O7 | 1.354 |
| O7-C8 | 1.430 |
| C8-C9 | 1.498 |
| C9=C10 | 1.330 |
| C8-C11 | 1.530 |
| C11-N12 | 1.348 |
| C11=O13 | 1.215 |

| angle | value (degrees) |
| --- | --- |
| C1-C2-C3 | 124.3 |
| C2-C3-C4 | 112.7 |
| C3-C4-C5 | 115.1 |
| C4-C5-O6 | 125.0 |
| C4-C5-O7 | 111.5 |
| O6-C5-O7 | 123.5 |
| C5-O7-C8 | 115.6 |
| O7-C8-C9 | 109.1 |
| O7-C8-C11 | 113.3 |
| C9-C8-C11 | 108.9 |
| C8-C9-C10 | 125.1 |
| C8-C11-N12 | 116.3 |
| C8-C11-O13 | 119.1 |
| N12-C11-O13 | 124.5 |

C=CCCC(=O)O[C@H](C=C)CC:

| bond | length (Å) |
| --- | --- |
| C1=C2 | 1.333 |
| C2-C3 | 1.500 |
| C3-C4 | 1.521 |
| C4-C5 | 1.508 |
| C5=O6 | 1.205 |
| C5-O7 | 1.344 |
| O7-C8 | 1.450 |
| C8-C9 | 1.492 |
| C9=C10 | 1.331 |
| C8-C11 | 1.522 |
| C11-C12 | 1.521 |

| angle | value (degrees) |
| --- | --- |
| C1-C2-C3 | 126.2 |
| C2-C3-C4 | 114.7 |
| C3-C4-C5 | 111.5 |
| C4-C5-O6 | 124.3 |
| C4-C5-O7 | 111.6 |
| O6-C5-O7 | 124.0 |
| C5-O7-C8 | 115.9 |
| O7-C8-C9 | 105.9 |
| O7-C8-C11 | 108.8 |
| C9-C8-C11 | 113.1 |
| C8-C9-C10 | 123.5 |
| C8-C11-C12 | 112.1 |

C=CCCC(=O)O[C@H](C=C)CCl:

| bond | length (Å) |
| --- | --- |
| C1=C2 | 1.332 |
| C2-C3 | 1.497 |
| C3-C4 | 1.536 |
| C4-C5 | 1.502 |
| C5=O6 | 1.204 |
| C5-O7 | 1.352 |
| O7-C8 | 1.429 |
| C8-C9 | 1.494 |
| C9=C10 | 1.329 |
| C8-C11 | 1.519 |
| C11-Cl12 | 1.782 |

| angle | value (degrees) |
| --- | --- |
| C1-C2-C3 | 124.1 |
| C2-C3-C4 | 111.9 |
| C3-C4-C5 | 110.7 |
| C4-C5-O6 | 125.7 |
| C4-C5-O7 | 110.6 |
| O6-C5-O7 | 123.7 |
| C5-O7-C8 | 115.9 |
| O7-C8-C9 | 109.2 |
| O7-C8-C11 | 110.0 |
| C9-C8-C11 | 113.1 |
| C8-C9-C10 | 125.4 |
| C8-C11-Cl12 | 112.3 |

C=CCCC(=O)O[C@H](C=C)c1ccc(F)cc1:

| bond | length (Å) |
| --- | --- |
| C1=C2 | 1.332 |
| C2-C3 | 1.498 |
| C3-C4 | 1.535 |
| C4-C5 | 1.505 |
| C5=O6 | 1.205 |
| C5-O7 | 1.346 |
| O7-C8 | 1.443 |
| C8-C9 | 1.496 |
| C9=C10 | 1.331 |
| C8-C11 | 1.510 |
| C11:C12 | 1.394 |
| C12:C13 | 1.388 |
| C13:C14 | 1.384 |
| C14-F15 | 1.344 |
| C14:C16 | 1.382 |
| C16:C17 | 1.391 |
| C17:C11 | 1.392 |

| angle | value (degrees) |
| --- | --- |
| C1-C2-C3 | 124.0 |
| C2-C3-C4 | 111.3 |
| C3-C4-C5 | 109.2 |
| C4-C5-O6 | 124.2 |
| C4-C5-O7 | 111.9 |
| O6-C5-O7 | 123.9 |
| C5-O7-C8 | 115.5 |
| O7-C8-C9 | 108.2 |
| O7-C8-C11 | 109.2 |
| C9-C8-C11 | 112.7 |
| C8-C9-C10 | 125.7 |
| C8-C11-C12 | 120.2 |
| C8-C11-C17 | 120.4 |
| C12-C11-C17 | 119.4 |